# Tautomeric equilibria, computed (isolated molecules, 298.15 K, ±1.4 to 3 kJ/mol)

tautomer A	tautomer B	ΔH (A to B) (kJ/mol)	ΔG (A to B) (kJ/mol)	B at equilibrium (%)
OCC=C(O)OCC1CC1	O=C(CCO)OCC1CC1	-114	-115	>99
OC(=CCc1ccccc1)NCc1ccccc1	O=C(CCc1ccccc1)NCc1ccccc1	-117	-114	>99
OC(CCc1ccccc1)=NCc1ccccc1	O=C(CCc1ccccc1)NCc1ccccc1	-64	-63	>99
C[Si](C)(C)C=CN	C[Si](C)(C)CC=N	-4	-4	85